Geometry (computed, gas phase, Å, at the energy minimum):

30
C12H16FN
N -0.450 -0.332 -1.563
C -2.642 -1.747 0.224
H 3.830 0.095 1.907
C 0.531 0.474 2.565
F -2.665 -3.034 -0.352
H -3.477 -1.718 0.920
H -1.714 -1.679 0.787
C 0.156 -1.514 -0.985
H -2.074 0.761 -2.126
C 0.419 0.739 -2.007
C 2.396 0.959 0.568
C 1.860 0.116 2.760
H 0.429 -1.393 0.066
H -0.901 1.334 1.214
H -0.200 0.289 3.340
C 0.137 1.070 1.370
C -2.775 -0.674 -0.791
H -0.529 -2.353 -1.085
H 1.341 2.569 -1.362
H -3.776 -0.337 -1.016
H 1.384 0.298 -2.257
C 0.614 1.855 -0.970
C 1.063 1.313 0.356
H 3.127 1.146 -0.210
H 2.168 -0.349 3.687
C -1.786 -0.068 -1.486
C 2.794 0.364 1.759
H -0.332 2.386 -0.846
H 0.008 1.172 -2.923
H 1.064 -1.741 -1.544
SMILES: CN(/C=C\CF)CCc1ccccc1

31
C15H13NOS
C -2.401 -0.481 -1.104
O -1.427 -4.444 -2.137
H 1.507 -0.533 1.350
H 0.447 0.987 2.503
H -3.027 -0.970 -1.837
H 4.313 3.833 1.278
C 0.313 -3.004 -0.656
C 0.837 -1.054 0.682
H 2.084 -2.768 0.544
H -1.249 -4.519 -3.077
C -2.737 0.770 -0.656
C 3.409 3.330 0.980
H 0.568 -3.997 -0.990
C -0.368 -0.431 0.264
C 2.416 2.839 1.776
C -1.908 1.437 0.266
C 1.163 -2.302 0.224
H 0.978 1.890 -1.103
H 2.430 2.906 2.854
H -3.636 1.251 -1.015
H -0.455 2.434 2.123
C 1.360 2.229 1.033
C 1.597 2.280 -0.312
N -1.736 -3.065 -1.986
H -2.185 2.423 0.615
H -2.683 -3.049 -1.626
C -1.221 -1.115 -0.644
S 3.078 3.057 -0.676
C -0.743 0.867 0.723
C 0.135 1.631 1.677
C -0.859 -2.429 -1.075
SMILES: ONc1cccc2c(Cc3ccsc3)cccc12

24
C8H11NO3S
C 0.098 0.272 1.063
O -1.941 -0.692 2.319
H 0.220 -0.178 3.149
C 0.706 0.303 2.312
H -0.867 1.447 -1.365
H -1.836 -0.049 -2.788
C -1.079 -2.173 0.384
H -0.850 -1.406 -3.389
N 1.866 1.581 0.131
S -1.473 -0.558 0.970
H 2.413 1.031 3.406
C 2.442 1.602 1.336
H -0.426 0.259 -3.837
O 0.007 -0.339 -1.900
H -2.031 -2.694 0.307
C 0.120 0.979 -1.400
C 0.710 0.929 -0.018
H 3.373 2.148 1.401
H -0.439 -2.658 1.117
O -2.292 0.101 -0.004
H -0.594 -2.080 -0.581
C 1.908 0.979 2.453
H 0.788 1.575 -2.025
C -0.825 -0.377 -3.042
SMILES: COCc1ncccc1S(C)(=O)=O